Calculated forces (±0.009 eV/Å), one bond to hydrogen stretched or pressed. Atoms in the order of the SMILES, hydrogens last

molecule                         bond    relaxed length (Å)  length (Å)  force on H, away from its neighbour (eV/Å)  energy above the relaxed shape (eV)
C=C[C@@H](N/C=C\C(N)=O)C(F)(F)F  N4–H18  1.015               0.893       7.698                                       0.410